# Conformers of C1CCN[C@H]2SCO[C@H]2CC1 (calculated, isolated molecules, atoms numbered as in the SMILES, hydrogens last, ±0.004 eV)

| conformer | shape | ΔE (eV) |
| --- | --- | --- |
| 1 | differs in other angles | 0.000 |
| 2 | differs in other angles | 0.036 |
| 3 | differs in other angles | 0.091 |
| 4 | differs in other angles | 0.118 |
| 5 | differs in other angles | 0.137 |